Calculated isomers of C16H24O (isolated molecules, 298.15 K, ±0.7 kcal/mol):

isomer: relative enthalpy (kcal/mol)
CC(C)(C)CC(=O)c1cccc(C(C)(C)C)c1: 0.0
CC(C)(C)[C@H]1CCC[C@@H](Cc2ccccc2)O1: 4.3
CC(C)(C)[C@H]1C[C@@H](Cc2ccccc2)CCO1: 6.7
CC(C)(C)[C@@H]1CC[C@H](Oc2ccccc2)CC1: 7.7
Cc1ccc(C(C)C)cc1COC1CCCC1: 14.0
CC(C)[C@H]1CC[C@@H]1CCc1cccc(CO)c1: 25.4